Vibrations (computed, gas phase, harmonic)

O=C(C#Cc1ccccc1)Nc1ccccc1, C15H11NO:

Harmonic vibrations (cm^-1): 11, 28, 30, 49, 85, 118, 186, 194, 264, 270, 342, 377, 406, 412, 446, 514, 518, 539, 554, 607, 627, 631, 634, 701, 703, 738, 766, 770, 788, 846, 859, 864, 921, 939, 971, 985, 992, 1006, 1010, 1016, 1018, 1049, 1052, 1099, 1110, 1173, 1176, 1190, 1200, 1201, 1264, 1299, 1311, 1342, 1354, 1358, 1474, 1478, 1530, 1534, 1567, 1621, 1644, 1649, 1654, 1737, 2280, 3167, 3187, 3189, 3194, 3198, 3202, 3209, 3212, 3215, 3256, 3625
Zero-point energy: 5.935 eV
Entropy at 298.15 K (vibrations below 60 cm^-1 counted as 60): 504.4 J/(mol K)
Rotational constants (GHz): 1.826, 0.148, 0.137

CC[C@@](O)(C#N)c1ccncc1, C9H10N2O:

Harmonic vibrations (cm^-1): 44, 80, 113, 136, 168, 229, 246, 262, 328, 347, 378, 386, 451, 459, 535, 613, 631, 675, 701, 761, 794, 839, 893, 934, 964, 988, 1008, 1009, 1062, 1085, 1092, 1111, 1135, 1170, 1242, 1249, 1262, 1322, 1359, 1362, 1368, 1427, 1442, 1493, 1510, 1515, 1529, 1610, 1644, 2286, 3047, 3061, 3106, 3127, 3133, 3177, 3179, 3202, 3207, 3811
Zero-point energy: 4.792 eV
Entropy at 298.15 K (vibrations below 60 cm^-1 counted as 60): 434.7 J/(mol K)
Rotational constants (GHz): 1.530, 0.702, 0.657

O=C(OCOC(F)(F)F)OCB(O)O, C4H6BF3O6:

Harmonic vibrations (cm^-1): 16, 21, 34, 60, 78, 94, 115, 168, 207, 243, 296, 345, 404, 440, 449, 461, 482, 580, 583, 622, 628, 638, 695, 729, 803, 809, 904, 907, 971, 1016, 1044, 1056, 1088, 1167, 1188, 1200, 1252, 1255, 1279, 1317, 1338, 1362, 1424, 1475, 1480, 1485, 1524, 1835, 3066, 3101, 3114, 3177, 3846, 3862
Zero-point energy: 3.579 eV
Entropy at 298.15 K (vibrations below 60 cm^-1 counted as 60): 503.0 J/(mol K)
Rotational constants (GHz): 2.002, 0.225, 0.220

COC(=O)CN(C)/C=C/CC#N, C8H12N2O2:

Harmonic vibrations (cm^-1): 28, 42, 53, 106, 124, 150, 168, 181, 206, 211, 258, 288, 350, 358, 363, 426, 446, 561, 583, 665, 714, 770, 875, 901, 918, 952, 979, 1006, 1030, 1058, 1119, 1150, 1186, 1216, 1231, 1238, 1245, 1256, 1337, 1350, 1393, 1408, 1416, 1454, 1469, 1480, 1484, 1495, 1497, 1509, 1526, 1724, 1806, 2299, 3014, 3041, 3057, 3067, 3074, 3088, 3107, 3128, 3150, 3163, 3184, 3200
Zero-point energy: 5.352 eV
Entropy at 298.15 K (vibrations below 60 cm^-1 counted as 60): 483.7 J/(mol K)
Rotational constants (GHz): 1.411, 0.473, 0.401

N#C/C=C/OCc1ccc(N)cc1, C10H10N2O:

Harmonic vibrations (cm^-1): 28, 37, 114, 129, 142, 173, 271, 283, 290, 330, 371, 406, 414, 489, 511, 516, 559, 613, 630, 651, 721, 782, 793, 832, 841, 856, 947, 970, 975, 978, 1021, 1034, 1064, 1097, 1146, 1197, 1225, 1243, 1292, 1308, 1312, 1342, 1358, 1366, 1405, 1474, 1507, 1562, 1635, 1659, 1677, 1680, 2274, 3039, 3110, 3162, 3174, 3183, 3193, 3208, 3230, 3570, 3673
Zero-point energy: 4.964 eV
Entropy at 298.15 K (vibrations below 60 cm^-1 counted as 60): 452.3 J/(mol K)
Rotational constants (GHz): 1.287, 0.442, 0.382